Distorted molecules: calculated positions (Å) and forces (eV/Å, ±0.009); atoms in the order of the SMILES, hydrogens last

**COC/C=C\C(=O)OCc1ccc(C)cc1**

Energy above the relaxed shape: 0.358 eV

{"atoms": ["C", "O", "C", "C", "C", "C", "O", "O", "C", "C", "C", "C", "C", "C", "C", "C", "H", "H", "H", "H", "H", "H", "H", "H", "H", "H", "H", "H", "H", "H", "H", "H"],
 "positions": [[0.903, -6.685, 0.597], [0.566, -5.629, 1.466], [0.543, -4.394, 0.783], [0.17, -3.346, 1.78], [0.034, -2.036, 1.55], [0.248, -1.446, 0.219], [0.564, -2.056, -0.776], [0.044, -0.117, 0.24], [0.223, 0.535, -1.034], [-0.092, 1.985, -0.858], [-1.391, 2.398, -0.57], [-1.685, 3.746, -0.41], [-0.692, 4.717, -0.541], [-1.004, 6.174, -0.351], [0.605, 4.3, -0.835], [0.903, 2.95, -0.986], [0.176, -6.773, -0.216], [1.896, -6.537, 0.163], [0.899, -7.6, 1.182], [1.402, -4.204, 0.39], [-0.178, -4.419, -0.042], [-0.002, -3.722, 2.781], [-0.242, -1.359, 2.346], [1.249, 0.385, -1.365], [-0.439, 0.058, -1.757], [-2.175, 1.658, -0.466], [-2.699, 4.05, -0.188], [-0.473, 6.787, -1.078], [-2.07, 6.366, -0.457], [-0.702, 6.507, 0.643], [1.389, 5.037, -0.947], [1.916, 2.645, -1.211]],
 "forces": [[-0.003, 0.036, 0.026], [-0.05, -0.16, 0.107], [-5.302, -1.062, 2.295], [-0.101, 0.022, 0.026], [0.019, 0.012, 0.035], [-0.029, 0.018, 0.035], [0.028, -0.028, -0.037], [0.0, -0.012, 0.0], [-0.029, -0.016, -0.013], [0.04, 0.025, -0.006], [-0.018, 0.018, 0.014], [-0.003, -0.036, -0.004], [0.014, 0.001, -0.011], [0.018, 0.019, 0.021], [-0.003, -0.013, -0.007], [-0.041, 0.005, 0.011], [-0.006, -0.001, -0.005], [0.017, -0.017, -0.018], [0.008, 0.001, -0.008], [5.543, 1.203, -2.5], [-0.122, -0.011, 0.051], [-0.011, 0.003, 0.012], [0.009, -0.008, -0.011], [0.004, 0.002, -0.007], [0.014, 0.01, 0.014], [0.001, 0.007, -0.007], [0.0, -0.002, -0.001], [-0.002, -0.004, 0.005], [-0.011, -0.006, -0.004], [-0.006, 0.001, -0.011], [0.001, -0.003, 0.003], [0.019, -0.004, -0.005]]}

Bond to hydrogen, length, relaxed length, force on H away from its neighbour:
C1–H17 1.094 1.094 0.008
C1–H18 1.094 1.094 0.020
C1–H19 1.086 1.086 -0.005
C3–H20 0.964 1.094 6.198
C3–H21 1.096 1.096 0.042
C4–H22 1.083 1.083 0.012
C5–H23 1.081 1.081 -0.015
C9–H24 1.088 1.088 0.006
C9–H25 1.090 1.090 -0.022
C11–H26 1.083 1.083 -0.006
C12–H27 1.082 1.082 -0.001
C14–H28 1.089 1.089 -0.007
C14–H29 1.088 1.088 0.010
C14–H30 1.091 1.091 -0.011
C15–H31 1.082 1.082 -0.002
C16–H32 1.082 1.082 0.020

**CC(=O)O[SiH2]OCCC(=O)O**

Energy above the relaxed shape: 5.633 eV

{"atoms": ["C", "C", "O", "O", "Si", "O", "C", "C", "C", "O", "O", "H", "H", "H", "H", "H", "H", "H", "H", "H", "H"],
 "positions": [[2.713, 1.013, 0.96], [1.131, 1.093, 1.182], [0.536, 0.911, 1.966], [0.645, 1.856, 0.119], [-0.988, 1.908, -0.048], [-1.649, 0.693, -0.496], [-1.812, -0.636, 0.277], [-1.463, -1.728, -0.632], [-0.044, -1.904, -1.15], [0.779, -1.193, -0.7], [-0.017, -2.623, -2.228], [2.887, 0.456, -0.021], [3.278, 0.621, 1.646], [3.218, 2.027, 0.781], [-1.251, 2.901, -1.175], [-1.454, 2.675, 1.207], [-2.833, -0.562, 0.728], [-1.078, -0.599, 1.22], [-2.098, -1.71, -1.566], [-1.739, -2.612, -0.213], [1.026, -2.454, -2.376]],
 "forces": [[-2.531, 2.379, -5.586], [20.661, 8.405, -24.649], [-18.401, -7.799, 26.174], [0.468, -0.454, -1.417], [3.087, 9.835, 1.895], [-4.197, -9.665, -0.856], [1.711, 3.423, 2.111], [-1.016, 0.116, -3.123], [-4.995, 2.317, 1.629], [3.462, 0.607, 0.574], [4.881, -0.319, -1.119], [-0.338, 0.663, 1.336], [2.38, -2.688, 4.205], [-1.464, -1.031, 0.136], [0.308, -0.529, 0.54], [-0.049, -0.966, -0.59], [0.758, -0.634, -0.935], [-1.436, -0.059, -2.138], [0.481, 0.281, 0.932], [-0.901, -2.76, 1.503], [-2.87, -1.126, -0.624]]}

Bond to hydrogen, length, relaxed length, force on H away from its neighbour:
C1–H12 1.141 1.088 -1.523
C1–H13 0.971 1.084 5.439
C1–H14 1.147 1.087 -1.577
Si5–H15 1.525 1.462 -0.797
Si5–H16 1.543 1.468 -0.945
C7–H17 1.119 1.090 -1.111
C7–H18 1.196 1.088 -2.570
C8–H19 1.130 1.089 -1.037
C8–H20 1.016 1.092 3.265
O11–H21 1.067 0.965 -2.897